Geometry and vibrations of COC/C(=C\C=O)C1CC1, C8H12O2 (calculated, gas phase, Å, at the energy minimum)

Frequencies (harmonic, cm-1): 33, 43, 97, 126, 152, 176, 193, 240, 296, 317, 398, 434, 511, 522, 678, 773, 818, 833, 880, 920, 935, 953, 1005, 1024, 1051, 1066, 1081, 1137, 1146, 1176, 1186, 1195, 1211, 1228, 1242, 1310, 1327, 1392, 1428, 1442, 1477, 1479, 1497, 1502, 1514, 1516, 1679, 1728, 2969, 3001, 3048, 3063, 3096, 3146, 3148, 3149, 3158, 3194, 3234, 3248
Zero-point energy: 489 kJ/mol
Entropy at 298.15 K (vibrations below 60 cm^-1 counted as 60): 433.4 J/(mol K)
Rotational constants (GHz): 1.315, 1.082, 0.689

22
COC/C(=C\C=O)C1CC1 C8H12O2
C 1.556 0.370 2.066
O 1.451 -0.916 1.489
C 0.124 -1.223 1.113
C -0.347 -0.368 -0.039
C -1.488 0.348 -0.037
C -2.433 0.463 1.072
O -3.452 1.122 0.996
C 0.567 -0.395 -1.203
C 0.756 0.838 -2.057
C 0.015 -0.331 -2.610
H 0.890 0.466 2.928
H 1.315 1.155 1.345
H 2.585 0.485 2.393
H 0.143 -2.263 0.788
H -0.536 -1.149 1.978
H -1.778 0.916 -0.914
H -2.195 -0.065 2.008
H 1.447 -1.004 -1.060
H 1.751 1.035 -2.425
H 0.186 1.711 -1.773
H 0.502 -0.940 -3.356
H -1.058 -0.255 -2.703